Conformers, computed (isolated molecules, atoms numbered as in the SMILES, hydrogens last, ±0.1 kcal/mol)

Cc1cccc2c(C(N)=O)cc(N(CCl)CC(F)F)cc12:

conformer: shape | relative energy (kcal/mol)
1: C6-C7-C8-N9 -139°; C7-C8-N9-H28 16°; C11-C12-N13-C14 3°; C12-N13-C14-Cl15 -77°; C12-N13-C16-C17 -103° | 0.00
2: C6-C7-C8-N9 40°; C7-C8-N9-H28 169°; C11-C12-N13-C14 -171°; C12-N13-C14-Cl15 -79°; C12-N13-C16-C17 -108° | 0.23
3: C6-C7-C8-N9 -140°; C7-C8-N9-H28 16°; C11-C12-N13-C14 7°; C12-N13-C14-Cl15 -79°; C12-N13-C16-C17 -111° | 0.43
4: C6-C7-C8-N9 140°; C7-C8-N9-H28 -18°; C11-C12-N13-C14 -167°; C12-N13-C14-Cl15 -79°; C12-N13-C16-C17 -117° | 0.91
5: C6-C7-C8-N9 -43°; C7-C8-N9-H28 -169°; C11-C12-N13-C14 2°; C12-N13-C14-Cl15 -79°; C12-N13-C16-C17 -101° | 1.03

Cc1cccc2c(N)cc(COCO)cc12:

1: C6-C7-N8-H23 -165°; C9-C10-C11-O12 -59°; C10-C11-O12-C13 -68°; C11-O12-C13-O14 87°; O12-C13-O14-H30 -69° | 0.00
2: C6-C7-N8-H23 40°; C9-C10-C11-O12 49°; C10-C11-O12-C13 -176°; C11-O12-C13-O14 -68°; O12-C13-O14-H30 -64° | 0.01
3: C6-C7-N8-H23 -166°; C9-C10-C11-O12 127°; C10-C11-O12-C13 -67°; C11-O12-C13-O14 -67°; O12-C13-O14-H30 -63° | 0.06
4: C6-C7-N8-H23 166°; C9-C10-C11-O12 174°; C10-C11-O12-C13 178°; C11-O12-C13-O14 68°; O12-C13-O14-H30 64° | 0.17
5: C6-C7-N8-H23 166°; C9-C10-C11-O12 -56°; C10-C11-O12-C13 -54°; C11-O12-C13-O14 -57°; O12-C13-O14-H30 90° | 0.41